**Conformers, computed (gas phase, atoms numbered as in the SMILES, hydrogens last, ±0.1 kcal/mol)**

C[Si](C)(C[N+](=O)[O-])OCC[C@H]1CO[C@H]2CCS[C@@H]12

| conformer | shape | ΔE (kcal/mol) |
| --- | --- | --- |
| 1 | C1-Si2-C4-N5 177°; Si2-C4-N5-O6 -87°; C1-Si2-O8-C9 -169°; Si2-O8-C9-C10 108°; O8-C9-C10-C11 61° | 0.00 |
| 2 | C1-Si2-C4-N5 171°; Si2-C4-N5-O6 80°; C1-Si2-O8-C9 165°; Si2-O8-C9-C10 163°; O8-C9-C10-C11 -67° | 1.34 |
| 3 | C1-Si2-C4-N5 -173°; Si2-C4-N5-O6 -84°; C1-Si2-O8-C9 61°; Si2-O8-C9-C10 -157°; O8-C9-C10-C11 -174° | 1.90 |
| 4 | C1-Si2-C4-N5 -167°; Si2-C4-N5-O6 -83°; C1-Si2-O8-C9 54°; Si2-O8-C9-C10 -100°; O8-C9-C10-C11 -65° | 1.97 |
| 5 | C1-Si2-C4-N5 -39°; Si2-C4-N5-O6 -76°; C1-Si2-O8-C9 -50°; Si2-O8-C9-C10 172°; O8-C9-C10-C11 57° | 2.23 |

C[Si](C)(C[N+](=O)[O-])OCC[C@H]1CO[C@@H]2CCS[C@@H]12

| conformer | shape | ΔE (kcal/mol) |
| --- | --- | --- |
| 1 | C1-Si2-C4-N5 -49°; Si2-C4-N5-O6 -98°; C1-Si2-O8-C9 177°; Si2-O8-C9-C10 -113°; O8-C9-C10-C11 177° | 0.00 |
| 2 | C1-Si2-C4-N5 172°; Si2-C4-N5-O6 -92°; C1-Si2-O8-C9 -57°; Si2-O8-C9-C10 -178°; O8-C9-C10-C11 64° | 0.94 |
| 3 | C1-Si2-C4-N5 -82°; Si2-C4-N5-O6 79°; C1-Si2-O8-C9 175°; Si2-O8-C9-C10 148°; O8-C9-C10-C11 -60° | 1.03 |
| 4 | C1-Si2-C4-N5 -48°; Si2-C4-N5-O6 -82°; C1-Si2-O8-C9 40°; Si2-O8-C9-C10 -145°; O8-C9-C10-C11 177° | 1.69 |

C[Si](C)(C[N+](=O)[O-])c1ccc(CCc2ncnc3ccoc23)cc1

| conformer | shape | ΔE (kcal/mol) |
| --- | --- | --- |
| 1 | C1-Si2-C4-N5 -168°; Si2-C4-N5-O6 -69°; C1-Si2-C8-C9 -174°; C10-C11-C12-C13 -84°; C11-C12-C13-C14 -61° | 0.00 |
| 2 | C1-Si2-C4-N5 -60°; Si2-C4-N5-O6 -88°; C1-Si2-C8-C9 -38°; C10-C11-C12-C13 -83°; C11-C12-C13-C14 -59° | 1.63 |
| 3 | C1-Si2-C4-N5 -57°; Si2-C4-N5-O6 -86°; C1-Si2-C8-C9 -3°; C10-C11-C12-C13 -81°; C11-C12-C13-C14 -57° | 1.64 |
| 4 | C1-Si2-C4-N5 50°; Si2-C4-N5-O6 -94°; C1-Si2-C8-C9 53°; C10-C11-C12-C13 -82°; C11-C12-C13-C14 -58° | 1.75 |
| 5 | C1-Si2-C4-N5 67°; Si2-C4-N5-O6 -85°; C1-Si2-C8-C9 -3°; C10-C11-C12-C13 -85°; C11-C12-C13-C14 -62° | 1.80 |